Isomers of C12H13NO3 (computed, isolated molecules, 298.15 K, ±0.3 kcal/mol)

isomer                                        ΔH relative to the lowest isomer listed (kcal/mol)
CC(=O)[C@@H]1CC[C@@H]1c1ccc([N+](=O)[O-])cc1  0.9
CC(=O)[C@@H]1CC[C@H]1c1ccc([N+](=O)[O-])cc1   0.0